Calculated proton affinities (gas phase, 298.15 K, machine-learned potential, ±0.6 kcal/mol):

CC(=O)c1cccnc1N:

ion formed            atom  proton affinity (kcal/mol)
CC(=O)c1ccc[nH+]c1N   N     224.8
CC(=O)c1cccnc1[NH3+]  N     212.4
CC(=[OH+])c1cccnc1N   O     207.8

1-(4-cyanophenyl)naphthalene (N#Cc1ccc(-c2cccc3ccccc23)cc1):

ion formed                        atom  proton affinity (kcal/mol)
[NH+]#Cc1ccc(-c2cccc3ccccc23)cc1  N     198.7